## Bonds broken and formed (calculated, gas phase, 298.15 K, bond dissociation enthalpies in kJ/mol, machine-learned potential, ±2 kJ/mol)

COc1ccnc(S)n1 + OO -> Oc1ccnc(S)n1 + COO: ΔH -16.6 kJ/mol
  broken: C-O in COc1ccnc(S)n1 446.0, O-O in OO 209.5
  formed: C-O in Oc1ccnc(S)n1 487.8, O-O in COO 184.3

CN(C)c1ccnc(C(F)(F)F)n1 + Cl -> FC(F)(F)c1nccc(Cl)n1 + CNC: ΔH 78.1 kJ/mol
  broken: C-N in CN(C)c1ccnc(C(F)(F)F)n1 425.8, Cl-H in Cl 431.1
  formed: C-Cl in FC(F)(F)c1nccc(Cl)n1 386.2, N-H in CNC 392.6

N#CCC(=O)C=CCCN + Br -> NCCC=CC(=O)CBr + C#N: ΔH 47.8 kJ/mol
  broken: C-C in N#CCC(=O)C=CCCN 476.3, Br-H in Br 364.7
  formed: C-Br in NCCC=CC(=O)CBr 264.9, C-H in C#N 528.3